Calculated positions (nm), relaxed molecules. Atoms in the order of the SMILES, hydrogens last

# F[C@@H]1CCC=C1c1cccs1

atom x y z
F1 -0.0362 0.2247 -0.0139
C2 -0.0430 0.1206 0.0800
C3 0.0342 0.1575 0.2061
C4 0.1717 0.0900 0.1924
C5 0.1479 -0.0141 0.0871
C6 0.0295 0.0005 0.0256
C7 -0.0260 -0.0783 -0.0830
C8 -0.1337 -0.0470 -0.1621
C9 -0.1604 -0.1454 -0.2609
C10 -0.0729 -0.2500 -0.2552
S11 0.0421 -0.2296 -0.1298
H12 -0.1492 0.1036 0.0973
H13 0.0390 0.2656 0.2172
H14 -0.0184 0.1170 0.2924
H15 0.2057 0.0467 0.2864
H16 0.2489 0.1600 0.1600
H17 0.2209 -0.0897 0.0615
H18 -0.1894 0.0448 -0.1510
H19 -0.2405 -0.1389 -0.3329
H20 -0.0701 -0.3380 -0.3172

# COc1ccc([C@@H](C=O)/C=C/OC(F)(F)F)cc1

C7 [C@@H]: H24, C8, C10 clockwise seen from C6
C10=C11 E: C7 and O12 on opposite sides

atom x y z
C1 0.0754 0.0705 -0.4375
O2 -0.0454 0.0288 -0.3766
C3 -0.0379 -0.0155 -0.2486
C4 -0.1587 -0.0552 -0.1910
C5 -0.1612 -0.1017 -0.0607
C6 -0.0443 -0.1094 0.0153
C7 -0.0466 -0.1581 0.1583
C8 0.0530 -0.2717 0.1733
O9 0.1430 -0.2738 0.2534
C10 -0.0239 -0.0518 0.2616
C11 -0.0235 0.0776 0.2338
O12 -0.0076 0.1691 0.3371
C13 0.0223 0.2945 0.2989
F14 0.0363 0.3681 0.4073
F15 -0.0735 0.3485 0.2230
F16 0.1352 0.3003 0.2281
C17 0.0755 -0.0700 -0.0435
C18 0.0799 -0.0231 -0.1746
H19 0.1466 -0.0119 -0.4444
H20 0.1208 0.1532 -0.3826
H21 0.0486 0.1037 -0.5371
H22 -0.2488 -0.0486 -0.2501
H23 -0.2555 -0.1319 -0.0169
H24 -0.1446 -0.2044 0.1756
H25 0.0376 -0.3552 0.1026
H26 -0.0075 -0.0839 0.3636
H27 -0.0371 0.1197 0.1353
H28 0.1673 -0.0746 0.0136
H29 0.1745 0.0066 -0.2170